Heats of reaction (calculated, gas phase, 298.15 K, from a machine-learned potential, ±0.03 eV)

reaction: type, ΔH (eV), ΔG (eV)
COC(=O)CSCC(=O)O = COC(=O)CSC + O=C=O (carbon dioxide): loss of carbon dioxide, -0.346, -0.833
COC(=O)CSCC(=O)O + C (methane) = COC(C)=O (methyl acetate) + CSCC(=O)O: exchange of groups with methane, 0.069, -0.081
COC(=O)CSCC(=O)O + ClCl (chlorine) = COC(=O)CSC(Cl)C(=O)O + Cl (hydrogen chloride): chlorination of a saturated carbon, -1.010, -0.988
COC(=O)CSCC(=O)O + O (water) = CO (methanol) + O=C(O)CSCC(=O)O: hydrolysis of the C(=O)-O bond, 0.232, 0.173
COC(=O)CSCC(=O)O + CO (methanol) = COC(=O)CSCC(=O)OC + O (water): esterification with methanol, -0.222, -0.164
COC(=O)CSCC(=O)O + ClCl (chlorine) = COC(=O)C(Cl)SCC(=O)O + Cl (hydrogen chloride): chlorination of a saturated carbon, -1.049, -1.007
COC(=O)CSCC(=O)O + OO (hydrogen peroxide) = COC(=O)CS(=O)CC(=O)O + O (water): oxidation of the sulfur atom with hydrogen peroxide, -2.243, -2.160
COC(=O)CSCC(=O)O + CN (methylamine) = CNC(=O)CSCC(=O)OC + O (water): condensation of the acid with methylamine, -0.425, -0.369